A distorted molecule: calculated positions (Å), relaxed positions (Å), forces (kcal/mol/Å, ±0.2) and work on the way back, half of force times distance (kcal/mol); atoms in the order of the SMILES, hydrogens last

CC(=O)NN[C@H](S)C(=O)O

atom x y z x0 y0 z0 Fx Fy Fz work
C1 -2.758 0.818 0.816 -2.758 0.818 0.816 1.7 1.5 0.0 0.0
C2 -1.896 0.081 -0.169 -1.896 0.081 -0.169 4.8 -6.3 -10.2 0.0
O3 -2.321 -0.778 -0.924 -2.321 -0.778 -0.924 3.0 -1.0 -1.4 0.0
N4 -0.578 0.424 -0.156 -0.578 0.424 -0.156 14.4 36.3 45.3 0.0
N5 0.353 0.069 -1.099 0.230 -0.057 -1.202 -126.9 -86.2 -124.7 19.7
C6 1.383 -0.782 -0.719 1.383 -0.782 -0.719 45.1 -1.3 40.0 0.0
S7 1.072 -2.161 0.447 1.072 -2.161 0.447 -3.2 -0.5 -2.1 0.0
C8 2.358 0.179 -0.075 2.358 0.179 -0.075 19.3 -10.3 8.5 0.0
O9 2.048 1.193 0.497 2.048 1.193 0.497 -0.2 -0.7 0.1 0.0
O10 3.623 -0.240 -0.205 3.623 -0.240 -0.205 3.1 2.2 1.2 0.0
H11 -2.190 1.507 1.438 -2.190 1.507 1.438 -0.3 -0.6 -0.5 0.0
H12 -3.520 1.369 0.269 -3.520 1.369 0.269 0.0 -0.2 -0.3 0.0
H13 -3.260 0.091 1.449 -3.260 0.091 1.449 0.2 -0.4 -0.2 0.0
H14 -0.269 1.301 0.228 -0.269 1.301 0.228 -11.7 1.7 13.0 0.0
H15 -0.383 -0.688 -1.717 -0.383 -0.688 -1.717 54.4 62.3 33.6 0.0
H16 1.865 -1.246 -1.577 1.865 -1.246 -1.577 -5.1 3.1 -2.3 0.0
H17 0.416 -1.401 1.332 0.416 -1.401 1.332 0.2 0.2 0.2 0.0
H18 4.176 0.393 0.270 4.176 0.393 0.270 1.2 0.3 -0.2 0.0

Sum of the work: 19.7 kcal/mol. Energy above the relaxed shape: 22.8 kcal/mol